## Bond lengths and angles of CC[C@H](O)/C=C\C(=O)c1ccco1 (calculated, gas phase, atoms numbered as in the SMILES, hydrogens last)

bond	length (Å)
C1-C2	1.520
C2-C3	1.516
C3-O4	1.418
C3-C5	1.511
C5=C6	1.342
C6-C7	1.475
C7=O8	1.227
C7-C9	1.464
C9:C10	1.364
C10:C11	1.422
C11:C12	1.360
C12:O13	1.352
O13:C9	1.366

angle	value (degrees)
C1-C2-C3	112.6
C2-C3-O4	107.8
C2-C3-C5	110.9
O4-C3-C5	110.9
C3-C5-C6	126.4
C5-C6-C7	123.7
C6-C7-O8	123.6
C6-C7-C9	117.5
O8-C7-C9	118.8
C7-C9-C10	130.8
C7-C9-O13	119.0
C10-C9-O13	110.2
C9-C10-C11	106.3
C10-C11-C12	106.0